Acidities (calculated, isolated molecules, 298.15 K, machine-learned potential, ±0.6 kcal/mol)

CC(=O)Nc1cnc(Cc2ccccc2)cn1:

ion formed	atom	deprotonation enthalpy (kcal/mol)
CC(=O)[N-]c1cnc(Cc2ccccc2)cn1	N	344.6
[CH2-]C(=O)Nc1cnc(Cc2ccccc2)cn1	C	360.4

CC(=O)C1CCCC1=O:

ion formed	atom	deprotonation enthalpy (kcal/mol)
CC(=O)[C-]1CCCC1=O	C	340.4
CC(=O)C1CC[CH-]C1=O	C	357.5
[CH2-]C(=O)C1CCCC1=O	C	360.6

C#CC1CN(SC)CCO1:

ion formed	atom	deprotonation enthalpy (kcal/mol)
[C-]#CC1CN(SC)CCO1	C	372.5

CC(NC(=O)c1ccccc1)C(F)(F)F:

ion formed	atom	deprotonation enthalpy (kcal/mol)
CC([N-]C(=O)c1ccccc1)C(F)(F)F	N	341.5